Computed acidities (isolated molecules, 298.15 K, from a machine-learned potential, ±2 kJ/mol):

C=CCC=C(C)O

ion formed: atom; deprotonation enthalpy (kJ/mol)
C=CCC=C(C)[O-]: O; 1481.7

COC(=O)c1cocc1NC(C)=O

COC(=O)c1cocc1[N-]C(C)=O: N; 1470.3
[CH2-]C(=O)Nc1cocc1C(=O)OC: C; 1547.3

C#CC1(Cl)CC2(C(=O)Oc3nnn[nH]3)OCC2O1

C#CC1(Cl)CC2(C(=O)Oc3nnn[n-]3)OCC2O1: N; 1338.8

O=C(CF)c1cccc(Cl)c1

O=C([CH-]F)c1cccc(Cl)c1: C; 1474.0

NC1CC1 (aminocyclopropane)

[NH-]C1CC1: N; 1651.1

COc1ccnc(C(C)=O)n1

[CH2-]C(=O)c1nccc(OC)n1: C; 1518.0

CSC(N)C(=O)OCC(F)(F)F

CS[C-](N)C(=O)OCC(F)(F)F: C; 1479.8

C#CCC1COOO1

[C-]#CCC1COOO1: C; 1546.0